Deprotonation enthalpy by substituent (computed, isolated molecules, 298.15 K, machine-learned potential, ±2 kJ/mol):

substituent,molecule,product,deprotonation enthalpy (kJ/mol)
silyl,O=C(C[SiH3])OC(=O)CCF,O=C([CH-][SiH3])OC(=O)CCF,1417
bromo,O=C(CBr)OC(=O)CCF,O=C([CH-]Br)OC(=O)CCF,1435
methyl,CCC(=O)OC(=O)CCF,C[CH-]C(=O)OC(=O)CCF,1465
methylsulfonyl,CS(=O)(=O)CC(=O)OC(=O)CCF,CS(=O)(=O)[CH-]C(=O)OC(=O)CCF,1367
nitro,O=C(CCF)OC(=O)C[N+](=O)[O-],O=C([CH-][N+](=O)[O-])OC(=O)CCF,1338
aminomethyl,NCCC(=O)OC(=O)CCF,NC[CH-]C(=O)OC(=O)CCF,1469
H,CC(=O)OC(=O)CCF,[CH2-]C(=O)OC(=O)CCF,1462
benzyl,O=C(CCF)OC(=O)CCc1ccccc1,O=C([CH-]Cc1ccccc1)OC(=O)CCF,1456